Computed positions (Å), displacements from the relaxed shape (Å), forces (eV/Å, ±0.009) and work on the way back, half of force times distance (eV), a distorted molecule. Atoms in the order of the SMILES, hydrogens last

**C=C(C)[C@@H](C=O)/C=C\C1CCC1**

C1: at (-0.033, -2.503, 0.761); moved by (0.000, 0.000, 0.000); force (-0.003, 0.018, -0.023); work (0.000)
C2: at (-0.116, -1.948, -0.450); moved by (0.000, 0.000, 0.000); force (0.019, -0.017, 0.029); work (0.000)
C3: at (-1.274, -2.179, -1.372); moved by (0.000, 0.000, 0.000); force (-0.010, -0.026, -0.013); work (0.000)
C4: at (1.003, -1.066, -0.978); moved by (0.000, 0.000, 0.000); force (0.004, 0.026, -0.001); work (0.000)
C5: at (1.764, -1.900, -1.993); moved by (0.000, 0.000, 0.000); force (0.006, -0.004, -0.031); work (0.000)
O6: at (1.795, -1.692, -3.180); moved by (0.000, 0.000, 0.000); force (-0.004, -0.006, 0.031); work (0.000)
C7: at (0.520, 0.234, -1.558); moved by (0.000, 0.000, 0.000); force (-0.011, 0.021, 0.023); work (0.000)
C8: at (0.140, 1.288, -0.828); moved by (0.000, 0.000, 0.000); force (0.016, -0.039, -0.030); work (0.000)
C9: at (0.110, 1.371, 0.654); moved by (0.000, 0.000, 0.000); force (0.031, -0.018, 0.013); work (0.000)
C10: at (0.606, 2.668, 1.341); moved by (0.000, 0.000, 0.000); force (0.031, -0.058, 0.066); work (0.000)
C11: at (-0.525, 2.502, 2.377); moved by (0.000, 0.000, 0.000); force (0.719, -1.284, 1.846); work (0.000)
C12: at (-1.255, 1.609, 1.352); moved by (0.000, 0.000, 0.000); force (0.008, -0.044, 0.069); work (0.000)
H13: at (-0.814, -3.153, 1.131); moved by (0.000, 0.000, 0.000); force (-0.012, -0.008, 0.008); work (0.000)
H14: at (0.810, -2.313, 1.411); moved by (0.000, 0.000, 0.000); force (0.011, -0.003, 0.008); work (0.000)
H15: at (-0.936, -2.569, -2.334); moved by (0.000, 0.000, 0.000); force (-0.001, 0.003, -0.002); work (0.000)
H16: at (-1.981, -2.884, -0.941); moved by (0.000, 0.000, 0.000); force (0.006, 0.003, 0.005); work (0.000)
H17: at (-1.793, -1.243, -1.575); moved by (0.000, 0.000, 0.000); force (-0.008, 0.020, -0.004); work (0.000)
H18: at (1.697, -0.891, -0.151); moved by (0.000, 0.000, 0.000); force (-0.007, -0.007, -0.010); work (0.000)
H19: at (2.281, -2.775, -1.559); moved by (0.000, 0.000, 0.000); force (-0.001, 0.003, -0.001); work (0.000)
H20: at (0.480, 0.286, -2.638); moved by (0.000, 0.000, 0.000); force (0.000, 0.002, 0.004); work (0.000)
H21: at (-0.200, 2.175, -1.354); moved by (0.000, 0.000, 0.000); force (-0.009, 0.016, -0.010); work (0.000)
H22: at (0.592, 0.505, 1.111); moved by (0.000, 0.000, 0.000); force (-0.012, 0.016, -0.003); work (0.000)
H23: at (1.636, 2.696, 1.691); moved by (0.000, 0.000, 0.000); force (0.002, 0.005, -0.012); work (0.000)
H24: at (0.423, 3.529, 0.697); moved by (0.000, 0.000, 0.000); force (-0.011, 0.010, 0.011); work (0.000)
H25: at (-0.156, 1.863, 3.322); moved by (0.034, -0.058, 0.086); force (-0.819, 1.415, -2.068); work (0.144)
H26: at (-1.032, 3.397, 2.729); moved by (0.000, 0.000, 0.000); force (0.038, -0.061, 0.086); work (0.000)
H27: at (-1.796, 0.734, 1.707); moved by (0.000, 0.000, 0.000); force (-0.001, 0.004, -0.010); work (0.000)
H28: at (-1.910, 2.202, 0.712); moved by (0.000, 0.000, 0.000); force (0.014, 0.010, 0.021); work (0.000)

Sum of the work: 0.144 eV. Energy above the relaxed shape: 0.161 eV